Conformers (computed, gas phase, atoms numbered as in the SMILES, hydrogens last, from a machine-learned potential, ±0.1 kcal/mol)

CS(=O)(=O)[C@@]1(C(=O)CNO)CS[C@@]2(F)[C@@H](F)N[C@H](C(=O)O)[C@@H]21:

| conformer | shape | ΔE (kcal/mol) |
| --- | --- | --- |
| 1 | C1-S2-C5-C6 52°; S2-C5-C6-O7 -70°; C5-C6-C8-N9 170°; C6-C8-N9-O10 157°; C8-N9-O10-H29 126°; hydrogen bond O21-H···N17 2.13 Å | 0.00 |
| 2 | C1-S2-C5-C6 56°; S2-C5-C6-O7 -85°; C5-C6-C8-N9 64°; C6-C8-N9-O10 70°; C8-N9-O10-H29 -113° | 0.24 |
| 3 | C1-S2-C5-C6 -55°; S2-C5-C6-O7 89°; C5-C6-C8-N9 173°; C6-C8-N9-O10 75°; C8-N9-O10-H29 -106°; hydrogen bond N17-H···O20 2.15 Å; hydrogen bond O21-H···O3 1.81 Å | 0.33 |
| 4 | C1-S2-C5-C6 47°; S2-C5-C6-O7 -90°; C5-C6-C8-N9 -165°; C6-C8-N9-O10 -160°; C8-N9-O10-H29 -125° | 0.36 |
| 5 | C1-S2-C5-C6 -50°; S2-C5-C6-O7 -15°; C5-C6-C8-N9 -132°; C6-C8-N9-O10 71°; C8-N9-O10-H29 -135°; hydrogen bond N17-H···O20 2.17 Å; hydrogen bond O21-H···O3 1.83 Å | 0.63 |

CS(=O)(=O)[C@@]1(C(=O)CNO)CS[C@@]2(F)[C@H]1[C@H](C(=O)O)N[C@@H]2F:

| conformer | shape | ΔE (kcal/mol) |
| --- | --- | --- |
| 1 | C1-S2-C5-C6 43°; S2-C5-C6-O7 -120°; C5-C6-C8-N9 131°; C6-C8-N9-O10 -61°; C8-N9-O10-H29 -129°; hydrogen bond O19-H···N20 2.10 Å | 0.00 |
| 2 | C1-S2-C5-C6 -151°; S2-C5-C6-O7 131°; C5-C6-C8-N9 -96°; C6-C8-N9-O10 172°; C8-N9-O10-H29 -88°; hydrogen bond O10-H···O18 1.95 Å | 0.87 |
| 3 | C1-S2-C5-C6 -176°; S2-C5-C6-O7 -119°; C5-C6-C8-N9 136°; C6-C8-N9-O10 -61°; C8-N9-O10-H29 -129° | 1.08 |
| 4 | C1-S2-C5-C6 -177°; S2-C5-C6-O7 -120°; C5-C6-C8-N9 139°; C6-C8-N9-O10 -61°; C8-N9-O10-H29 -128° | 2.01 |
| 5 | C1-S2-C5-C6 -148°; S2-C5-C6-O7 170°; C5-C6-C8-N9 -49°; C6-C8-N9-O10 -77°; C8-N9-O10-H29 138°; hydrogen bond O10-H···O18 1.76 Å; hydrogen bond O19-H···N20 2.13 Å | 2.13 |

CC(=O)CC(=N)Oc1ccccc1:

| conformer | shape | ΔE (kcal/mol) |
| --- | --- | --- |
| 1 | C1-C2-C4-C5 179°; C2-C4-C5-N6 5°; C4-C5-O7-C8 179°; C5-O7-C8-C9 -61°; hydrogen bond N6-H···O3 2.04 Å | 0.00 |
| 2 | C1-C2-C4-C5 163°; C2-C4-C5-N6 104°; C4-C5-O7-C8 169°; C5-O7-C8-C9 116° | 0.31 |
| 3 | C1-C2-C4-C5 82°; C2-C4-C5-N6 100°; C4-C5-O7-C8 176°; C5-O7-C8-C9 -67° | 0.34 |
| 4 | C1-C2-C4-C5 57°; C2-C4-C5-N6 91°; C4-C5-O7-C8 176°; C5-O7-C8-C9 117° | 0.36 |
| 5 | C1-C2-C4-C5 125°; C2-C4-C5-N6 115°; C4-C5-O7-C8 173°; C5-O7-C8-C9 110° | 0.77 |

O=C(O)/C=N/O:

| conformer | shape | ΔE (kcal/mol) |
| --- | --- | --- |
| 1 | O1-C2-O3-H7 180°; O1-C2-C4-N5 180°; C4-N5-O6-H9 180°; hydrogen bond O3-H···N5 2.09 Å | 0.00 |
| 2 | O1-C2-O3-H7 0°; O1-C2-C4-N5 179°; C4-N5-O6-H9 180° | 0.38 |
| 3 | O1-C2-O3-H7 0°; O1-C2-C4-N5 0°; C4-N5-O6-H9 180° | 1.31 |

9
O=C(O)/C=N/O conformer 1, 0.00 kcal/mol
O -1.89 -1.62 -0.28
C -1.25 -0.60 -0.29
O -1.75 0.56 -0.73
C 0.16 -0.56 0.18
N 0.76 0.57 0.13
O 2.05 0.49 0.59
H -1.07 1.23 -0.65
H 0.62 -1.47 0.55
H 2.38 1.39 0.50

9
O=C(O)/C=N/O conformer 2, 0.38 kcal/mol
O 0.77 2.03 0.78
C 0.05 1.17 0.33
O -1.24 1.38 0.01
C 0.52 -0.21 0.09
N -0.28 -1.08 -0.37
O 0.36 -2.30 -0.52
H -1.42 2.30 0.22
H 1.56 -0.42 0.33
H -0.33 -2.87 -0.87

9
O=C(O)/C=N/O conformer 3, 1.31 kcal/mol
O 0.62 1.91 -0.18
C -0.24 1.12 0.08
O -1.49 1.47 0.47
C -0.13 -0.36 0.04
N 0.99 -0.86 -0.31
O 0.93 -2.24 -0.30
H -1.50 2.43 0.48
H -0.99 -0.97 0.30
H 1.82 -2.49 -0.58

C[C@@H](/C(=N/O)C(=O)Sc1nnns1)P(C)C:

| conformer | shape | ΔE (kcal/mol) |
| --- | --- | --- |
| 1 | C1-C2-C3-N4 -141°; C3-N4-O5-H21 -178°; C2-C3-C6-O7 -91°; C3-C6-S8-C9 177°; C6-S8-C9-N10 -179° | 0.00 |
| 2 | C1-C2-C3-N4 -141°; C3-N4-O5-H21 -178°; C2-C3-C6-O7 81°; C3-C6-S8-C9 178°; C6-S8-C9-N10 -178° | 0.63 |
| 3 | C1-C2-C3-N4 100°; C3-N4-O5-H21 -180°; C2-C3-C6-O7 76°; C3-C6-S8-C9 176°; C6-S8-C9-N10 -179° | 1.00 |
| 4 | C1-C2-C3-N4 62°; C3-N4-O5-H21 -180°; C2-C3-C6-O7 -52°; C3-C6-S8-C9 -170°; C6-S8-C9-N10 176° | 1.14 |

C[C@@H](/C(=N\O)C(=O)Sc1nnns1)P(C)C:

| conformer | shape | ΔE (kcal/mol) |
| --- | --- | --- |
| 1 | C1-C2-C3-N4 -137°; C3-N4-O5-H21 178°; C2-C3-C6-O7 1°; C3-C6-S8-C9 -180°; C6-S8-C9-N10 -179° | 0.00 |
| 2 | C1-C2-C3-N4 55°; C3-N4-O5-H21 178°; C2-C3-C6-O7 1°; C3-C6-S8-C9 -179°; C6-S8-C9-N10 179° | 0.52 |
| 3 | C1-C2-C3-N4 -130°; C3-N4-O5-H21 179°; C2-C3-C6-O7 1°; C3-C6-S8-C9 180°; C6-S8-C9-N10 -179° | 0.70 |
| 4 | C1-C2-C3-N4 -113°; C3-N4-O5-H21 -179°; C2-C3-C6-O7 -1°; C3-C6-S8-C9 -180°; C6-S8-C9-N10 180° | 1.18 |
| 5 | C1-C2-C3-N4 42°; C3-N4-O5-H21 -178°; C2-C3-C6-O7 7°; C3-C6-S8-C9 180°; C6-S8-C9-N10 179° | 1.94 |